# Calculated geometry (gas phase, Å, at the energy minimum)

## CO/C(=C/OC(C)=O)C1CC1, C8H12O3

23
CO/C(=C/OC(C)=O)C1CC1
H 1.7020 -1.0815 0.7240
H -3.0332 -0.5575 0.9075
O -1.0451 -0.7776 -2.9472
H 1.0986 -0.9199 -4.3443
H 1.8903 0.2676 -3.2733
C 0.0586 -0.5335 -2.5380
C -0.5703 0.4819 0.8098
H 0.9986 1.8445 1.4200
C -0.7738 0.0578 -0.4431
H -1.7246 -0.1728 -0.8885
H 2.8782 0.2375 1.1608
O 0.3216 -0.1008 -1.2822
H -3.1180 1.1336 0.3599
C 0.7473 0.7923 1.4051
C 1.8877 -0.1745 1.2770
H 1.9490 -1.4421 -2.8721
C 1.1971 -0.0089 2.5982
C 1.3314 -0.6641 -3.3172
O -1.5866 0.7042 1.6899
H -3.5651 0.7147 2.0320
C -2.8980 0.4833 1.2088
H 0.5427 -0.8017 2.9262
H 1.7116 0.5173 3.3868

Rotational constants (GHz): 1.527, 0.734, 0.514

## CO/C(=C\OC(C)=O)C1CC1, C8H12O3

23
CO/C(=C\OC(C)=O)C1CC1
H 1.0642 -1.6987 3.4411
O -1.5091 2.5606 0.8682
C 0.3145 -2.7519 1.6314
H 1.6658 -0.9524 -2.9486
C -1.3033 2.2620 -0.2761
C -1.8236 2.9832 -1.4815
C 0.6715 -0.7000 0.1270
C 1.1130 -0.3864 -2.2054
O 1.0081 -1.2421 -1.0739
C -0.0103 0.4267 0.3609
H -2.4130 3.8356 -1.1648
H -0.9913 3.3103 -2.1013
C 0.4457 -1.5834 2.5649
H -0.6298 -2.8750 1.1235
H 0.8353 -3.6657 1.8704
H 1.6597 0.5207 -1.9492
H -0.4220 -0.9572 2.6998
O -0.5524 1.1977 -0.6585
C 1.1429 -1.5551 1.2373
H -2.4335 2.3056 -2.0757
H -0.1814 0.7902 1.3578
H 0.1352 -0.1174 -2.5963
H 2.2139 -1.7071 1.2490

Rotational constants (GHz): 1.732, 0.661, 0.501

## CP(C)[C@@H](Cl)CS(C)(=O)=O, C5H12ClO2PS

22
CP(C)[C@@H](Cl)CS(C)(=O)=O
H 0.2356 1.4752 4.0197
H -2.3957 0.2115 -2.5669
H -2.1675 -1.4229 -1.9054
P -0.0612 -0.1649 -2.0459
H -0.7992 0.4594 2.9684
O -0.1625 2.7272 1.4830
H -1.0003 1.1888 -0.2784
C 0.9373 0.6165 0.4229
H -1.6894 -1.0489 -3.5760
Cl -1.2931 -0.9351 0.6682
C 0.2127 0.7902 3.1747
O 2.1650 2.1208 2.1228
H 1.7187 -1.7043 -1.4274
H 0.8794 -0.0492 3.3518
H 0.1265 -2.4715 -1.2092
C 0.7173 -1.8108 -1.8429
H 1.4709 -0.2768 0.7445
C -1.7443 -0.6616 -2.5591
H 1.5853 1.1818 -0.2525
C -0.3718 0.2983 -0.2750
S 0.8193 1.7348 1.8140
H 0.8170 -2.2586 -2.8312

Rotational constants (GHz): 1.537, 0.483, 0.444

## C#CC(=C)c1cnc(OCC)c(CN)c1, C12H14N2O

29
C#CC(=C)c1cnc(OCC)c(CN)c1
C 0.4920 0.3345 0.7169
H -0.5365 2.1943 -2.6147
O -0.4182 2.0735 -0.5568
C 0.4123 -3.3804 0.0340
H -0.7086 1.3106 2.9240
H -1.7161 4.4032 -2.5255
H -0.7017 2.5129 1.8334
C -0.4191 -1.3787 -1.2136
C 0.2249 -1.9210 -0.1131
C -0.4227 -4.2882 -0.4994
H 1.2391 -1.3973 1.7140
H -2.0787 2.0395 -1.7844
C 0.7014 -1.0210 0.8525
H -0.2115 4.4665 -1.6015
H 1.6057 0.8362 2.4531
N -0.6399 -0.0658 -1.3782
C 0.9519 1.3386 1.7402
C 1.5406 -3.8158 0.8047
H -0.2329 -5.3441 -0.3828
H -0.7597 -2.0151 -2.0196
H 1.5414 2.1127 1.2500
H 3.3293 -4.4566 2.0447
H -1.7584 4.3131 -0.7623
C -0.2063 0.7472 -0.4360
C 2.4936 -4.1482 1.4673
H -1.3047 -3.9843 -1.0432
C -1.2007 4.0156 -1.6483
N -0.1170 2.0037 2.4836
C -1.0994 2.5145 -1.7390

Rotational constants (GHz): 1.149, 0.331, 0.270